Electron affinities of radicals (computed, gas phase, 298.15 K, ±0.6 kcal/mol)

radical: anion, electron affinity (kcal/mol)
COC(=O)[CH]C(=O)c1cccc(CO)c1: COC(=O)[CH-]C(=O)c1cccc(CO)c1, 68.9
COC(=O)CC(=O)c1cccc(C[O])c1: COC(=O)CC(=O)c1cccc(C[O-])c1, 61.5
COC(=O)[CH]C(=O)c1cccc(F)c1: COC(=O)[CH-]C(=O)c1cccc(F)c1, 70.4
COC(=O)[CH]C(=O)c1cccc(N(C)C)c1: COC(=O)[CH-]C(=O)c1cccc(N(C)C)c1, 64.8
COC(=O)[CH]C(=O)c1cccc(N)c1: COC(=O)[CH-]C(=O)c1cccc(N)c1, 65.3
COC(=O)CC(=O)c1cccc([NH])c1: COC(=O)CC(=O)c1cccc([NH-])c1, 49.0
COC(=O)[CH]C(=O)c1cccc(NC(C)=O)c1: COC(=O)[CH-]C(=O)c1cccc(NC(C)=O)c1, 70.0
COC(=O)CC(=O)c1cccc([N]C(C)=O)c1: COC(=O)CC(=O)c1cccc([N-]C(C)=O)c1, 70.7
[CH2]C(=O)Nc1cccc(C(=O)CC(=O)OC)c1: [CH2-]C(=O)Nc1cccc(C(=O)CC(=O)OC)c1, 52.6
COC(=O)[CH]C(=O)c1cccc(S(C)(=O)=O)c1: COC(=O)[CH-]C(=O)c1cccc(S(C)(=O)=O)c1, 75.9
[CH2]S(=O)(=O)c1cccc(C(=O)CC(=O)OC)c1: [CH2-]S(=O)(=O)c1cccc(C(=O)CC(=O)OC)c1, 62.7
COC(=O)[CH]C(=O)c1cccc(S)c1: COC(=O)[CH-]C(=O)c1cccc(S)c1, 69.9
COC(=O)CC(=O)c1cccc([S])c1: COC(=O)CC(=O)c1cccc([S-])c1, 64.6
COC(=O)[CH]C(=O)c1cccc(SC)c1: COC(=O)[CH-]C(=O)c1cccc(SC)c1, 68.6
COC(=O)c1cccc(C(=O)[CH]C(=O)O)c1: COC(=O)c1cccc(C(=O)[CH-]C(=O)O)c1, 81.4
COC(=O)c1cccc(C(=O)CC([O])=O)c1: COC(=O)c1cccc(C(=O)CC(=O)[O-])c1, 91.5
COC(=O)c1cccc(C(=O)[CH]C(C)(C)C)c1: COC(=O)c1cccc(C(=O)[CH-]C(C)(C)C)c1, 52.5
COC(=O)c1cccc(C(=O)[CH]C(F)(F)F)c1: COC(=O)c1cccc(C(=O)[CH-]C(F)(F)F)c1, 71.2
COC(=O)c1cccc(C(=O)[CH]C2CC2)c1: COC(=O)c1cccc(C(=O)[CH-]C2CC2)c1, 46.8